Conformers of COc1ccc(COC(=O)/C=C/CN)cc1, calculated (isolated molecules, atoms numbered as in the SMILES, hydrogens last, machine-learned potential, ±0.4 kJ/mol)

conformer: shape, energy above the lowest (kJ/mol)
1: C1-O2-C3-C4 -1°; C5-C6-C7-O8 88°; C6-C7-O8-C9 87°; C7-O8-C9-O10 2°; O8-C9-C11-C12 -179°, 0.0
2: C1-O2-C3-C4 -180°; C5-C6-C7-O8 83°; C6-C7-O8-C9 86°; C7-O8-C9-O10 2°; O8-C9-C11-C12 -180°, 0.6
3: C1-O2-C3-C4 1°; C5-C6-C7-O8 -88°; C6-C7-O8-C9 -87°; C7-O8-C9-O10 -2°; O8-C9-C11-C12 179°, 1.2
4: C1-O2-C3-C4 1°; C5-C6-C7-O8 -72°; C6-C7-O8-C9 177°; C7-O8-C9-O10 1°; O8-C9-C11-C12 179°, 2.3
5: C1-O2-C3-C4 -180°; C5-C6-C7-O8 105°; C6-C7-O8-C9 180°; C7-O8-C9-O10 1°; O8-C9-C11-C12 180°, 3.0